Computed bond dissociation enthalpies of CNC(C)c1conn1 (isolated molecules, 298.15 K, some bonds left out, from a machine-learned potential, ±0.5 kcal/mol)

bond: radicals formed; bond dissociation enthalpy (kcal/mol)
C-N: C[NH] + C[CH]c1conn1; 73.0
C-C: CN[CH]c1conn1 + methyl radical ([CH3]); 73.2
C-N: methyl radical ([CH3]) + CC([NH])c1conn1; 82.0
C-H: CN[C](C)c1conn1 + hydrogen atom ([H]); 83.2
C-H: [CH2]NC(C)c1conn1 + hydrogen atom ([H]); 93.0
N-H: C[N]C(C)c1conn1 + hydrogen atom ([H]); 95.0
C-H: [CH2]C(NC)c1conn1 + hydrogen atom ([H]); 102.9
C-C: C[CH]NC + [c]1conn1; 106.0